## Calculated geometry (gas phase, Å, at the energy minimum)

### CP(C)c1cc(Cl)cc([Si](C)(C)C)c1, C11H18ClPSi

Rotational constants (GHz): 0.556, 0.302, 0.220

32
CP(C)c1cc(Cl)cc([Si](C)(C)C)c1 C11H18ClPSi
Si 1.379 -1.866 -1.180
H -2.686 3.449 0.777
C -1.933 0.668 0.977
C -1.737 3.860 0.434
H 0.872 -3.953 0.058
P -0.286 2.985 1.148
H -2.721 1.221 1.470
H 1.241 0.956 -0.139
C -0.784 2.998 2.918
H -0.197 -3.021 -2.706
C 2.906 -0.823 -1.420
H 1.441 -3.046 -3.355
C -2.162 -0.648 0.608
H 2.160 -3.050 0.851
C 0.711 -2.429 -2.830
H -1.414 -2.426 -0.302
C -0.694 1.252 0.705
C 1.766 -3.354 -0.120
H -1.695 3.803 -0.652
C -1.186 -1.403 -0.031
H 0.468 -1.577 -3.466
H -1.806 2.650 3.069
H -0.700 4.017 3.297
H 2.699 0.055 -2.033
C 0.064 -0.841 -0.314
Cl -3.704 -1.367 0.948
C 0.285 0.489 0.065
H -0.105 2.367 3.488
H -1.685 4.910 0.722
H 2.507 -3.996 -0.600
H 3.311 -0.481 -0.466
H 3.684 -1.401 -1.921

### CP(C)c1cc(Cl)cc2c1N[C@@H]1C[C@@H](OCN3CC[C@@H](F)C3)[C@]21C, C18H25ClFN2OP

Rotational constants (GHz): 0.404, 0.086, 0.077

49
CP(C)c1cc(Cl)cc2c1N[C@@H]1C[C@@H](OCN3CC[C@@H](F)C3)[C@]21C C18H25ClFN2OP
O -2.040 -0.719 -0.047
H -3.964 -0.674 -1.682
H 0.829 -1.540 1.498
C -5.878 -0.373 -0.784
H -6.706 -1.451 0.871
H -4.135 0.148 1.258
H 5.519 2.979 2.026
H 6.682 -0.628 0.418
H -1.673 1.639 -0.658
C 6.542 0.435 0.610
C -2.758 -1.922 0.226
H 5.133 2.939 0.288
H 3.833 2.908 1.496
H 2.219 0.697 2.184
P 4.891 0.734 1.344
C 1.477 0.197 -0.847
H 7.291 0.747 1.337
H -4.649 -1.279 2.187
H -6.597 0.302 1.144
C -0.042 -0.893 1.397
H -4.979 -2.133 -1.706
N -4.157 -1.699 0.187
C 3.781 0.364 -0.053
N 1.767 0.947 1.314
C 0.358 0.591 1.189
C -0.648 -0.912 -0.030
Cl 3.831 -0.914 -3.857
C -6.100 -0.560 0.706
C -4.686 -0.797 1.210
H 6.696 0.995 -0.313
H 5.243 -0.211 -1.536
C 2.404 0.489 0.155
H -0.372 -1.760 -0.667
H 1.196 -0.459 -2.885
H -2.482 -2.298 1.216
C 0.076 0.422 -0.334
C 3.266 -0.363 -2.309
H -0.747 -1.095 2.201
C 4.844 2.571 1.273
C 4.194 -0.079 -1.315
H -0.810 1.210 -2.134
C -4.685 -1.265 -1.115
H -6.754 -0.571 -1.396
C -0.685 1.492 -1.088
F -5.525 0.959 -1.015
H -0.282 1.301 1.707
C 1.898 -0.225 -2.096
H -0.132 2.431 -1.053
H -2.484 -2.671 -0.525

### CP(C)c1cc(F)c(SCC(=O)Nc2ccccc2)c(C(=O)O)c1, C17H17FNO3PS

Rotational constants (GHz): 0.238, 0.164, 0.137

41
CP(C)c1cc(F)c(SCC(=O)Nc2ccccc2)c(C(=O)O)c1 C17H17FNO3PS
H 0.342 4.174 -2.111
H 0.117 3.854 -3.843
C 0.632 1.406 -1.374
C -1.299 -0.623 4.412
H 0.411 -3.911 -1.836
H 1.617 -4.417 -0.647
H 1.495 -1.989 0.902
C -1.480 -1.968 2.404
H -0.944 4.994 -3.013
C -0.710 0.104 -2.868
O 2.826 -0.346 0.749
C -0.114 -1.797 2.169
C 0.050 -3.170 0.110
H -2.070 -2.556 1.723
H 1.710 -0.914 2.875
H -1.187 3.322 -0.206
S 2.232 -2.342 -1.517
N 0.557 -2.339 1.056
C 0.124 -0.975 -2.631
H -3.113 -1.514 3.701
C 0.062 -0.460 4.173
C -0.464 1.319 -2.234
C 2.509 0.465 -0.086
H -2.655 4.073 -0.860
C 1.194 -0.932 -1.742
C 0.653 -1.041 3.062
H -1.535 -0.011 -3.557
C -2.059 3.160 -0.839
H 0.669 0.119 4.855
C -0.396 4.057 -2.904
C 1.015 -3.578 -0.999
O 3.081 1.681 -0.151
H 3.717 1.717 0.576
H 0.860 2.335 -0.872
H -2.668 2.366 -0.409
H -1.760 -0.172 5.279
O -1.079 -3.623 0.099
P -1.607 2.718 -2.564
C -2.056 -1.377 3.525
F -0.116 -2.109 -3.299
C 1.438 0.301 -1.110